Electron affinities of radicals (computed, gas phase, 298.15 K, ±3 kJ/mol)

radical: anion, electron affinity (kJ/mol)
C=C(Cl)N(c1c(O)cc(SC)nc1N)C(C)(C)[CH]C(N)=O: C=C(Cl)N(c1c(O)cc(SC)nc1N)C(C)(C)[CH-]C(N)=O, 224
C=C(Cl)N(c1c(O)cc(SC)nc1[NH])C(C)(C)CC(N)=O: C=C(Cl)N(c1c(O)cc(SC)nc1[NH-])C(C)(C)CC(N)=O, 299
C=C(Cl)N(c1c([O])cc(SC)nc1N)C(C)(C)CC(N)=O: C=C(Cl)N(c1c([O-])cc(SC)nc1N)C(C)(C)CC(N)=O, 311
C=C(Cl)N(c1c(O)cc(SC)nc1N)C(C)(C)CC([NH])=O: C=C(Cl)N(c1c(O)cc(SC)nc1N)C(C)(C)CC([NH-])=O, 345